**Computed enthalpies of homolysis (gas phase, 298.15 K, some bonds left out, machine-learned potential, ±0.6 kcal/mol)**

CC(C)(C)COCc1ccccc1:

bond	radicals formed	enthalpy of homolysis (kcal/mol)
C-O	CC(C)(C)C[O] + benzyl radical, [CH2]c1ccccc1	72.8
C-H	CC(C)(C)CO[CH]c1ccccc1 + hydrogen atom, [H]	83.4
C-C	tert-butyl radical, C[C](C)C + [CH2]OCc1ccccc1	85.4
C-O	[CH2]C(C)(C)C + [O]Cc1ccccc1	87.5
C-C	methyl radical, [CH3] + C[C](C)COCc1ccccc1	88.7
C-H	CC(C)(C)[CH]OCc1ccccc1 + hydrogen atom, [H]	96.5
C-C	[CH2]OCC(C)(C)C + phenyl radical, [c]1ccccc1	99.3
C-H	[CH2]C(C)(C)COCc1ccccc1 + hydrogen atom, [H]	102.5
C-H	CC(C)(C)COCc1c[c]ccc1 + hydrogen atom, [H]	112.5
C-H	CC(C)(C)COCc1[c]cccc1 + hydrogen atom, [H]	112.5
C-H	CC(C)(C)COCc1cc[c]cc1 + hydrogen atom, [H]	112.8

O=C(C=CC1CO1)OCCc1ccccc1:

bond	radicals formed	enthalpy of homolysis (kcal/mol)
C-C	[CH2]OC(=O)C=CC1CO1 + benzyl radical, [CH2]c1ccccc1	77.4
C-H	O=C(C=CC1CO1)OC[CH]c1ccccc1 + hydrogen atom, [H]	89.1
C-H	O=C(C=C[C]1CO1)OCCc1ccccc1 + hydrogen atom, [H]	89.5
C-O	[O]C(=O)C=CC1CO1 + [CH2]Cc1ccccc1	90.7
C-H	O=C(C=CC1CO1)O[CH]Cc1ccccc1 + hydrogen atom, [H]	98.3
C-O	O=[C]C=CC1CO1 + [O]CCc1ccccc1	100.5
C-H	O=C(C=CC1[CH]O1)OCCc1ccccc1 + hydrogen atom, [H]	103.9
C-C	[CH2]COC(=O)C=CC1CO1 + phenyl radical, [c]1ccccc1	104.1
C-C	O=[C]OCCc1ccccc1 + [CH]=CC1CO1	106.5
C-C	[CH]=CC(=O)OCCc1ccccc1 + [CH]1CO1	109.2
C-H	O=C(C=[C]C1CO1)OCCc1ccccc1 + hydrogen atom, [H]	109.8
C-H	O=C(C=CC1CO1)OCCc1[c]cccc1 + hydrogen atom, [H]	112.5
C-H	O=C(C=CC1CO1)OCCc1c[c]ccc1 + hydrogen atom, [H]	112.5
C-H	O=C([C]=CC1CO1)OCCc1ccccc1 + hydrogen atom, [H]	112.8
C-H	O=C(C=CC1CO1)OCCc1cc[c]cc1 + hydrogen atom, [H]	112.9

CC(=O)c1cccc(NCS(C)(=O)=O)c1:

bond	radicals formed	enthalpy of homolysis (kcal/mol)
C-S	[CH2]Nc1cccc(C(C)=O)c1 + C[S](=O)=O	63.5
C-S	CC(=O)c1cccc(NC[S](=O)=O)c1 + methyl radical, [CH3]	68.8
C-N	CC(=O)c1cccc([NH])c1 + [CH2]S(C)(=O)=O	77.2
C-C	methyl radical, [CH3] + CS(=O)(=O)CNc1cccc([C]=O)c1	85.7
C-H	CC(=O)c1cccc(N[CH]S(C)(=O)=O)c1 + hydrogen atom, [H]	88.3
N-H	CC(=O)c1cccc([N]CS(C)(=O)=O)c1 + hydrogen atom, [H]	91.0
C-H	[CH2]C(=O)c1cccc(NCS(C)(=O)=O)c1 + hydrogen atom, [H]	96.4
C-C	acetyl radical, C[C]=O + CS(=O)(=O)CNc1c[c]ccc1	98.3
C-N	CC(=O)c1c[c]ccc1 + CS(=O)(=O)C[NH]	102.4
C-H	[CH2]S(=O)(=O)CNc1cccc(C(C)=O)c1 + hydrogen atom, [H]	104.1
C-H	CC(=O)c1[c]c(NCS(C)(=O)=O)ccc1 + hydrogen atom, [H]	112.3
C-H	CC(=O)c1cc[c]c(NCS(C)(=O)=O)c1 + hydrogen atom, [H]	112.9
C-H	CC(=O)c1c[c]cc(NCS(C)(=O)=O)c1 + hydrogen atom, [H]	113.0
C-H	CC(=O)c1[c]ccc(NCS(C)(=O)=O)c1 + hydrogen atom, [H]	113.2

CSc1ccc(C(C)(C)C)cc1:

bond	radicals formed	enthalpy of homolysis (kcal/mol)
C-S	methyl radical, [CH3] + CC(C)(C)c1ccc([S])cc1	65.6
C-C	CSc1ccc([C](C)C)cc1 + methyl radical, [CH3]	74.6
C-S	C[S] + CC(C)(C)c1cc[c]cc1	85.9
C-H	[CH2]Sc1ccc(C(C)(C)C)cc1 + hydrogen atom, [H]	93.0
C-C	CSc1cc[c]cc1 + tert-butyl radical, C[C](C)C	98.2
C-H	[CH2]C(C)(C)c1ccc(SC)cc1 + hydrogen atom, [H]	102.3
C-H	CSc1c[c]c(C(C)(C)C)cc1 + hydrogen atom, [H]	111.1
C-H	CSc1[c]cc(C(C)(C)C)cc1 + hydrogen atom, [H]	112.2

NCN=CC=Cc1ccncc1:

bond	radicals formed	enthalpy of homolysis (kcal/mol)
C-H	N[CH]N=CC=Cc1ccncc1 + hydrogen atom, [H]	67.4
C-N	amino radical, [NH2] + [CH2]N=CC=Cc1ccncc1	68.7
C-N	[CH2]N + [N]=CC=Cc1ccncc1	72.8
C-H	NCN=[C]C=Cc1ccncc1 + hydrogen atom, [H]	98.0
N-H	[NH]CN=CC=Cc1ccncc1 + hydrogen atom, [H]	101.2
C-C	[CH]=NCN + [CH]=Cc1ccncc1	105.2
C-H	NCN=CC=[C]c1ccncc1 + hydrogen atom, [H]	105.7
C-H	NCN=C[C]=Cc1ccncc1 + hydrogen atom, [H]	106.5
C-H	NCN=CC=Cc1c[c]ncc1 + hydrogen atom, [H]	107.4
C-H	NCN=CC=Cc1[c]cncc1 + hydrogen atom, [H]	113.4
C-C	[CH]=CC=NCN + [c]1ccncc1	117.3

CC(C)COC(=O)CN=[N+]=[N-]:

bond	radicals formed	enthalpy of homolysis (kcal/mol)
C-N	[CH2]C(=O)OCC(C)C + [N]=[N+]=[N-]	66.2
C-C	CC(C)CO[C]=O + [CH2]N=[N+]=[N-]	82.5
C-H	CC(C)COC(=O)[CH]N=[N+]=[N-] + hydrogen atom, [H]	83.1
C-C	methyl radical, [CH3] + C[CH]COC(=O)CN=[N+]=[N-]	89.1
C-C	isopropyl radical, C[CH]C + [CH2]OC(=O)CN=[N+]=[N-]	89.1
C-H	C[C](C)COC(=O)CN=[N+]=[N-] + hydrogen atom, [H]	96.9
C-H	CC(C)[CH]OC(=O)CN=[N+]=[N-] + hydrogen atom, [H]	98.9
C-O	CC(C)C[O] + [N-]=[N+]=NC[C]=O	99.8
C-H	[CH2]C(C)COC(=O)CN=[N+]=[N-] + hydrogen atom, [H]	102.0